Computed dissociation curves (isolated molecules, molecules kept rigid in the shapes that they have in contact, zero with the same shapes far apart, machine-learned potential, ±0.1 kcal/mol)

C=O (formaldehyde) and O=c1cc[nH]c(=O)[nH]1 (uracil), O···H

distance (Å),energy (kcal/mol)
1.48,-3.4
1.68,-8.9
1.88,-10.2
2.08,-9.5
2.28,-8.3
2.58,-6.3
2.88,-4.7
3.38,-3.0
3.88,-2.0
4.88,-1.0
5.88,-0.6
7.88,-0.2

COCSCCl and CS (methanethiol), Cl···S

distance (Å),energy (kcal/mol)
3.84,-2.4
4.04,-3.9
4.24,-4.3
4.44,-4.1
4.64,-3.6
4.94,-2.8
5.24,-2.2
5.74,-1.3
6.24,-0.8
7.24,-0.3
8.24,-0.1
10.24,0.0

OB(O)CCl and CO (methanol), H···O

distance (Å),energy (kcal/mol)
1.45,-3.2
1.65,-8.6
1.85,-9.7
2.05,-9.1
2.25,-7.8
2.55,-5.8
2.85,-4.1
3.35,-2.3
3.85,-1.3
4.85,-0.5
5.85,-0.2
7.85,-0.1

c1ccccc1 (benzene) and O=CC=O (glyoxal), C···C

distance (Å),energy (kcal/mol)
2.83,-1.9
3.03,-4.0
3.23,-4.4
3.43,-4.2
3.63,-3.6
3.93,-2.7
4.23,-2.0
4.73,-1.2
5.23,-0.7
6.23,-0.3
7.23,-0.1
9.23,0.0

CC=C=CO and C (methane), C···C

distance (Å),energy (kcal/mol)
3.27,-0.9
3.47,-1.6
3.67,-1.7
3.87,-1.6
4.07,-1.4
4.37,-1.1
4.67,-0.8
5.17,-0.4
5.67,-0.2
6.67,-0.1
7.67,0.0
9.67,0.0

O (water) and S (hydrogen sulfide), H···S

distance (Å),energy (kcal/mol)
2.15,-1.2
2.35,-2.6
2.55,-2.9
2.75,-2.7
2.95,-2.4
3.25,-1.8
3.55,-1.3
4.05,-0.8
4.55,-0.5
5.55,-0.2
6.55,-0.1
8.55,0.0